## Reaction energies, computed (gas phase, 298.15 K, ±0.8 kcal/mol)

| reaction | reaction enthalpy (kcal/mol) | Gibbs energy of reaction (kcal/mol) |
| --- | --- | --- |
| Brc1cc(-c2ccccc2)n[nH]1 + O[N+](=O)[O-] -> O=[N+]([O-])c1ccc(-c2cc(Br)[nH]n2)cc1 + O | -30.8 | -29.4 |
| Brc1cc(-c2ccccc2)n[nH]1 + O[N+](=O)[O-] -> O=[N+]([O-])c1c(-c2ccccc2)n[nH]c1Br + O | -21.8 | -20.1 |